Isomers (computed, gas phase, 298.15 K)

C8H11NO2 (±0.02 eV)

isomer: ΔH relative to the lowest isomer listed (eV)
C=C(C)/C=C/C=N/OC(C)=O: 0.628
C#CC[C@H]1COC(=O)[C@@H]1CN: 0.000

C9H18N2OSi (±0.01 eV)

C=C[C@H](N/C=C\[Si](C)(C)C)C(N)=O: 0.072
C=C[C@H](N/C=C/[Si](C)(C)C)C(N)=O: 0.000

C7H13NO3 (±0.009 eV)

CO[C@H]1CO[C@H](NC(C)=O)C1: 0.029
CO[C@H]1CO[C@@H](NC(C)=O)C1: 0.000